Computed isomers of C14H16F2N2OS (gas phase, 298.15 K, ±0.3 kcal/mol)

isomer	relative enthalpy (kcal/mol)
C[C@H]1C[C@H](/N=C\c2cccc(C(N)=O)c2C(F)F)CS1	5.3
C[C@H]1C[C@@H](/N=C\c2cccc(C(N)=O)c2C(F)F)CS1	5.1
C[C@H]1C[C@H](/N=C/c2cccc(C(N)=O)c2C(F)F)CS1	0.4
C[C@H]1C[C@@H](/N=C/c2cccc(C(N)=O)c2C(F)F)CS1	0.0